**Conformers, calculated (gas phase, atoms numbered as in the SMILES, hydrogens last, from a machine-learned potential, ±0.004 eV)**

CN([C@H]1CC[C@@H](Cl)CC1)[C@@H]1C[C@@H]2COC[C@H]2N1

| conformer | shape | ΔE (eV) |
| --- | --- | --- |
| 1 | C1-N2-C3-C4 152°; C1-N2-C10-C11 43°; N2 on C3 equatorial; Cl7 on C6 axial | 0.000 |
| 2 | C1-N2-C3-C4 -47°; C1-N2-C10-C11 -49°; N2 on C3 equatorial; Cl7 on C6 axial | 0.030 |
| 3 | C1-N2-C3-C4 -86°; C1-N2-C10-C11 -89°; N2 on C3 equatorial; Cl7 on C6 axial | 0.042 |
| 4 | C1-N2-C3-C4 35°; C1-N2-C10-C11 50°; N2 on C3 equatorial; Cl7 on C6 axial | 0.070 |

CN([C@H]1CC[C@@H](Cl)CC1)[C@@H]1C[C@H]2COC[C@@H]2N1

| conformer | shape | ΔE (eV) |
| --- | --- | --- |
| 1 | C1-N2-C3-C4 -39°; C1-N2-C10-C11 -162°; N2 on C3 equatorial; Cl7 on C6 axial | 0.000 |
| 2 | C1-N2-C3-C4 154°; C1-N2-C10-C11 38°; N2 on C3 equatorial; Cl7 on C6 axial | 0.000 |
| 3 | C1-N2-C3-C4 -67°; C1-N2-C10-C11 40°; N2 on C3 equatorial; Cl7 on C6 axial | 0.012 |
| 4 | C1-N2-C3-C4 -81°; C1-N2-C10-C11 61° | 0.119 |

CN([C@@H]1CCCC[C@@H]1C=O)[C@H]1CC[C@@H](N[C@@H]2CCCCOCC2)N1

| conformer | shape | ΔE (eV) |
| --- | --- | --- |
| 1 | C1-N2-C3-C4 -162°; C7-C8-C9-O10 16°; C1-N2-C11-C12 -58°; C13-C14-N15-C16 -111°; C14-N15-C16-C17 -161°; N2 on C3 equatorial; C9 on C8 axial | 0.000 |
| 2 | C1-N2-C3-C4 -58°; C7-C8-C9-O10 -103°; C1-N2-C11-C12 -57°; C13-C14-N15-C16 -109°; C14-N15-C16-C17 -160°; N2 on C3 equatorial; C9 on C8 axial; hydrogen bond N24-H···O10 2.28 Å | 0.045 |
| 3 | C1-N2-C3-C4 -19°; C7-C8-C9-O10 9°; C1-N2-C11-C12 75°; C13-C14-N15-C16 48°; C14-N15-C16-C17 -93°; N2 on C3 equatorial; C9 on C8 axial | 0.065 |
| 4 | C1-N2-C3-C4 60°; C7-C8-C9-O10 -46°; C1-N2-C11-C12 -173°; C13-C14-N15-C16 180°; C14-N15-C16-C17 -156°; N2 on C3 equatorial; C9 on C8 axial | 0.096 |
| 5 | C1-N2-C3-C4 -173°; C7-C8-C9-O10 97°; C1-N2-C11-C12 82°; C13-C14-N15-C16 48°; C14-N15-C16-C17 -92°; N2 on C3 equatorial; C9 on C8 axial | 0.163 |

CN([C@@H]1CCCC[C@@H]1C=O)[C@H]1CC[C@@H](N[C@H]2CCCCOCC2)N1

| conformer | shape | ΔE (eV) |
| --- | --- | --- |
| 1 | C1-N2-C3-C4 30°; C7-C8-C9-O10 -9°; C1-N2-C11-C12 52°; C13-C14-N15-C16 -165°; C14-N15-C16-C17 70°; N2 on C3 equatorial; C9 on C8 axial | 0.000 |
| 2 | C1-N2-C3-C4 60°; C7-C8-C9-O10 -2°; C1-N2-C11-C12 -53°; C13-C14-N15-C16 -61°; C14-N15-C16-C17 163° | 0.008 |
| 3 | C1-N2-C3-C4 25°; C7-C8-C9-O10 -4°; C1-N2-C11-C12 166°; C13-C14-N15-C16 -148°; C14-N15-C16-C17 -66°; N2 on C3 equatorial; C9 on C8 axial | 0.047 |
| 4 | C1-N2-C3-C4 48°; C7-C8-C9-O10 134°; C1-N2-C11-C12 -57°; C13-C14-N15-C16 -61°; C14-N15-C16-C17 165° | 0.083 |
| 5 | C1-N2-C3-C4 56°; C7-C8-C9-O10 -7°; C1-N2-C11-C12 55°; C13-C14-N15-C16 176°; C14-N15-C16-C17 78° | 0.083 |